Conformers (calculated, isolated molecules, atoms numbered as in the SMILES, hydrogens last, ±0.004 eV)

C=C[C@H]1[C@H](C=C)[C@@H](N(C)c2cccc3nn[nH]c23)CCC[C@H]1NN

conformer	shape	energy above the lowest (eV)
1	C1-C2-C3-C4 143°; C3-C4-C5-C6 -31°; C4-C7-N8-C9 -111°; C7-N8-C10-C11 169°; C21-C22-N23-N24 -168°	0.000
2	C1-C2-C3-C4 116°; C3-C4-C5-C6 103°; C4-C7-N8-C9 70°; C7-N8-C10-C11 -123°; C21-C22-N23-N24 -61°	0.010
3	C1-C2-C3-C4 122°; C3-C4-C5-C6 134°; C4-C7-N8-C9 78°; C7-N8-C10-C11 -116°; C21-C22-N23-N24 -66°	0.042
4	C1-C2-C3-C4 127°; C3-C4-C5-C6 -95°; C4-C7-N8-C9 -174°; C7-N8-C10-C11 -82°; C21-C22-N23-N24 -164°	0.065
5	C1-C2-C3-C4 117°; C3-C4-C5-C6 102°; C4-C7-N8-C9 57°; C7-N8-C10-C11 131°; C21-C22-N23-N24 -62°	0.067

C=C[C@H]1[C@H](C=C)[C@@H](NN)CCC[C@@H]1N(C)c1cccc2nn[nH]c12

conformer	shape	energy above the lowest (eV)
1	C1-C2-C3-C4 110°; C3-C4-C5-C6 -3°; C4-C7-N8-N9 -173°; C7-N8-N9-H35 81°; C12-C13-N14-C15 -61°	0.000
2	C1-C2-C3-C4 -21°; C3-C4-C5-C6 112°; C4-C7-N8-N9 -170°; C7-N8-N9-H35 82°; C12-C13-N14-C15 -48°	0.069
3	C1-C2-C3-C4 128°; C3-C4-C5-C6 -144°; C4-C7-N8-N9 -73°; C7-N8-N9-H35 90°; C12-C13-N14-C15 -49°	0.111
4	C1-C2-C3-C4 105°; C3-C4-C5-C6 118°; C4-C7-N8-N9 56°; C7-N8-N9-H35 -93°; C12-C13-N14-C15 154°	0.186
5	C1-C2-C3-C4 112°; C3-C4-C5-C6 -23°; C4-C7-N8-N9 -75°; C7-N8-N9-H35 89°; C12-C13-N14-C15 -57°	0.187

CS[C@]1(S(N)(=O)=O)CCCCN1

conformer	shape	energy above the lowest (eV)
1	C1-S2-C3-S4 82°; S2-C3-S4-N5 52°; C3-S4-N5-H16 62°; S2 on C3 axial; S4 on C3 equatorial	0.000
2	C1-S2-C3-S4 -83°; S2-C3-S4-N5 -53°; C3-S4-N5-H16 88°; S2 on C3 equatorial; S4 on C3 axial	0.093
3	C1-S2-C3-S4 -164°; S2-C3-S4-N5 68°; C3-S4-N5-H16 139°; S2 on C3 equatorial; S4 on C3 axial	0.140
4	C1-S2-C3-S4 -163°; S2-C3-S4-N5 -36°; C3-S4-N5-H16 -66°; S2 on C3 equatorial; S4 on C3 axial	0.163
5	C1-S2-C3-S4 92°; S2-C3-S4-N5 -49°; C3-S4-N5-H16 -139°; S2 on C3 equatorial; S4 on C3 axial	0.203

C=C[C@H](OC/C=C/C(C)C)c1ccccc1

conformer	shape	energy above the lowest (eV)
1	C1-C2-C3-O4 -124°; C2-C3-O4-C5 178°; C3-O4-C5-C6 -62°; O4-C5-C6-C7 118°; C6-C7-C8-C9 -121°	0.000
2	C1-C2-C3-O4 -2°; C2-C3-O4-C5 152°; C3-O4-C5-C6 65°; O4-C5-C6-C7 -123°; C6-C7-C8-C9 -5°	0.023
3	C1-C2-C3-O4 2°; C2-C3-O4-C5 172°; C3-O4-C5-C6 -175°; O4-C5-C6-C7 -122°; C6-C7-C8-C9 118°	0.024
4	C1-C2-C3-O4 0°; C2-C3-O4-C5 169°; C3-O4-C5-C6 -180°; O4-C5-C6-C7 -2°; C6-C7-C8-C9 -119°	0.031
5	C1-C2-C3-O4 1°; C2-C3-O4-C5 170°; C3-O4-C5-C6 175°; O4-C5-C6-C7 122°; C6-C7-C8-C9 -122°	0.041